Geometry and vibrations, computed (gas phase, Å, at the energy minimum):

N#CN(O)c1c(F)c[nH]c1F, C5H3F2N3O:

Frequencies (harmonic, cm-1): 37, 95, 120, 179, 209, 283, 299, 317, 329, 427, 454, 508, 534, 588, 601, 613, 679, 708, 727, 776, 933, 1063, 1080, 1125, 1262, 1301, 1364, 1396, 1466, 1561, 1627, 1678, 2282, 3304, 3688, 3794
Zero-point energy: 224 kJ/mol
Entropy at 298.15 K (vibrations below 60 cm^-1 counted as 60): 410.1 J/(mol K)
Rotational constants (GHz): 1.539, 1.008, 0.714

14
N#CN(O)c1c(F)c[nH]c1F
N -2.646 1.514 1.724
H -2.112 -2.106 0.719
O -1.520 -1.553 1.238
F -0.427 -1.125 -2.201
N 1.886 0.652 -0.282
N -1.488 -0.335 0.480
H 2.255 -0.099 -2.274
C 0.837 0.607 0.561
C 1.562 -0.006 -1.461
C 0.281 -0.440 -1.312
C -0.209 -0.057 -0.031
H 2.754 1.113 -0.083
F 0.910 1.178 1.742
C -2.086 0.658 1.178

CC(=O)[C@@H]1CCN[C@@H]1C(C)(C)CCC(=O)c1cccc2sncc12, C19H24N2O2S:

Frequencies (harmonic, cm-1): 28, 29, 40, 58, 76, 87, 102, 117, 120, 143, 152, 180, 198, 206, 227, 241, 252, 256, 272, 274, 286, 301, 323, 359, 369, 382, 404, 418, 449, 496, 506, 524, 533, 569, 579, 582, 598, 615, 691, 694, 720, 730, 754, 764, 765, 787, 807, 816, 847, 866, 894, 902, 910, 916, 928, 946, 950, 965, 976, 990, 998, 1015, 1026, 1031, 1040, 1044, 1050, 1081, 1099, 1108, 1139, 1168, 1185, 1196, 1200, 1201, 1221, 1225, 1228, 1247, 1256, 1272, 1276, 1307, 1317, 1329, 1341, 1357, 1367, 1378, 1384, 1390, 1403, 1406, 1421, 1426, 1433, 1465, 1469, 1476, 1479, 1483, 1486, 1491, 1495, 1506, 1510, 1511, 1513, 1519, 1606, 1630, 1726, 1747, 3001, 3017, 3030, 3034, 3039, 3043, 3057, 3068, 3083, 3086, 3102, 3106, 3111, 3112, 3119, 3123, 3125, 3130, 3161, 3188, 3204, 3215, 3246, 3500
Zero-point energy: 1056 kJ/mol
Entropy at 298.15 K (vibrations below 60 cm^-1 counted as 60): 655.5 J/(mol K)
Rotational constants (GHz): 0.420, 0.139, 0.126

48
CC(=O)[C@@H]1CCN[C@@H]1C(C)(C)CCC(=O)c1cccc2sncc12
H 1.301 4.180 -4.525
C -0.099 4.040 -0.269
C 0.491 -2.277 2.617
N -0.526 -0.086 -0.346
C 2.129 2.495 -3.485
H 0.320 -1.525 3.389
H -0.349 -2.970 2.626
H -2.219 -1.401 2.207
C -2.317 -2.427 0.326
H -1.583 1.704 -0.098
H -0.606 -0.833 -1.028
H -2.168 0.680 -1.410
O 1.172 1.916 1.169
H 0.956 -2.306 -0.815
H 2.695 2.145 -4.337
H -3.678 -3.461 1.598
H -3.695 -0.283 0.134
H 1.754 -3.283 0.413
C 0.852 -2.710 0.192
C 0.674 -1.619 1.248
H -2.944 -4.469 0.326
S -0.384 5.414 -2.279
C 1.962 -0.774 1.347
H -2.996 0.689 1.427
C 2.317 0.094 0.145
C 1.584 1.423 0.135
C 1.495 2.182 -1.151
H 1.892 -0.127 2.224
C -1.989 -1.208 1.160
C -2.761 0.008 0.610
H 2.785 -1.469 1.528
N -0.723 5.113 -0.681
O -2.263 -2.389 -0.889
C 0.715 3.362 -1.241
C -0.526 -0.697 0.980
H -0.211 3.724 0.755
H -0.434 0.126 1.699
H 2.804 0.890 -2.240
H 1.386 -2.838 2.886
H -2.016 -3.989 1.770
H 0.016 -3.408 0.178
C -2.763 -3.674 1.043
H 3.385 0.338 0.180
C 1.357 3.631 -3.596
C 0.651 4.053 -2.463
C 2.191 1.778 -2.277
C -1.781 0.674 -0.394
H 2.146 -0.435 -0.789

CC(=O)[C@@H]1CCN[C@H]1C(C)(C)CCC(=O)c1cccc2sncc12, C19H24N2O2S:

Frequencies (harmonic, cm-1): 23, 31, 38, 52, 74, 85, 108, 113, 133, 154, 180, 187, 200, 206, 219, 239, 243, 254, 277, 295, 315, 329, 342, 359, 367, 395, 404, 423, 464, 486, 506, 511, 554, 559, 570, 578, 592, 603, 618, 689, 718, 728, 753, 764, 766, 791, 803, 819, 869, 884, 893, 910, 913, 916, 925, 942, 948, 951, 967, 991, 991, 1002, 1019, 1020, 1033, 1046, 1073, 1090, 1095, 1122, 1142, 1155, 1185, 1188, 1198, 1203, 1216, 1224, 1230, 1233, 1264, 1276, 1284, 1302, 1310, 1315, 1337, 1350, 1369, 1373, 1378, 1386, 1388, 1400, 1410, 1418, 1426, 1460, 1466, 1473, 1479, 1480, 1482, 1489, 1498, 1502, 1508, 1509, 1524, 1533, 1600, 1626, 1720, 1763, 2997, 3007, 3025, 3030, 3036, 3041, 3056, 3064, 3074, 3092, 3092, 3096, 3100, 3105, 3114, 3129, 3134, 3138, 3154, 3190, 3203, 3212, 3241, 3535
Zero-point energy: 1055 kJ/mol
Entropy at 298.15 K (vibrations below 60 cm^-1 counted as 60): 648.8 J/(mol K)
Rotational constants (GHz): 0.333, 0.214, 0.178

48
CC(=O)[C@@H]1CCN[C@H]1C(C)(C)CCC(=O)c1cccc2sncc12
C 0.401 3.295 -0.276
H -0.377 -0.491 3.448
H 2.747 -0.249 1.463
H 2.395 3.202 -1.171
H 0.823 3.844 0.565
H -2.075 -0.266 -0.197
C 1.272 1.632 2.765
C 1.833 -0.624 1.923
H -1.009 -0.795 1.827
H -0.662 -3.516 0.612
O 2.322 -1.499 -0.876
C -2.077 -3.356 -0.990
C 1.510 2.583 -1.030
H 0.177 0.108 -0.128
H -3.323 0.637 -1.073
H -3.332 -3.002 -2.693
C 0.530 -0.747 -3.017
C 1.461 -1.969 1.277
C 0.562 0.965 0.438
H 2.067 -0.827 2.971
C -1.518 1.725 -0.768
H -0.170 3.972 -0.905
C -1.450 -1.935 -2.798
N 1.813 1.463 -0.138
H -1.273 0.764 2.602
C 0.081 -2.224 -0.924
C -0.451 2.135 0.240
H 1.142 2.266 -2.012
H 1.520 -0.382 -2.793
H 2.267 -2.676 1.487
C -2.389 -2.792 -2.208
H -2.777 -4.026 -0.513
H 0.552 -2.363 1.724
C -2.544 0.711 -0.320
C -0.213 -1.658 -2.190
H 1.408 1.290 3.792
O -1.542 2.174 -1.894
S -1.551 -1.059 -4.272
H 0.563 2.461 2.784
H -0.955 2.373 1.177
H 2.325 0.723 -0.600
C 1.362 -1.884 -0.232
C 0.764 0.486 1.892
H -2.971 0.990 0.643
C -0.861 -3.061 -0.348
C -0.550 -0.041 2.469
H 2.223 2.004 2.387
N -0.054 -0.363 -4.121

O=C(O)NNc1ccncc1C(F)(F)F, C7H6F3N3O2:

Frequencies (harmonic, cm-1): 34, 42, 53, 78, 122, 161, 193, 262, 285, 316, 336, 356, 441, 455, 478, 519, 538, 553, 574, 600, 624, 664, 694, 741, 777, 788, 799, 851, 882, 958, 1006, 1012, 1050, 1108, 1154, 1160, 1182, 1222, 1246, 1272, 1327, 1344, 1367, 1374, 1458, 1522, 1540, 1557, 1639, 1658, 1833, 3180, 3204, 3230, 3570, 3642, 3813
Zero-point energy: 376 kJ/mol
Entropy at 298.15 K (vibrations below 60 cm^-1 counted as 60): 478.6 J/(mol K)
Rotational constants (GHz): 0.897, 0.432, 0.332

21
O=C(O)NNc1ccncc1C(F)(F)F
F -1.480 2.280 0.621
H 3.382 -1.145 0.298
H 2.207 2.764 0.688
N -0.961 -0.188 -0.743
N -1.283 -1.531 -0.780
C 1.946 1.747 0.433
F -0.752 2.756 -1.344
C -0.360 2.559 -0.077
H -2.593 -3.719 0.864
H 1.133 -1.849 -0.425
H -1.526 -1.904 -1.681
C 1.329 -0.814 -0.192
C 2.590 -0.411 0.216
C 0.648 1.459 0.032
N 2.921 0.843 0.533
O -1.868 -1.602 1.424
C -1.813 -2.115 0.338
C 0.316 0.134 -0.288
O -2.244 -3.357 0.043
F 0.103 3.720 0.378
H -1.697 0.372 -0.340

NC[C@@H]1CC[C@H](CC(=O)O)C1=O, C8H13NO3:

Frequencies (harmonic, cm-1): 39, 73, 107, 119, 140, 207, 220, 249, 284, 316, 337, 406, 490, 509, 532, 578, 601, 653, 680, 706, 788, 818, 855, 885, 907, 920, 946, 976, 1024, 1039, 1071, 1121, 1126, 1147, 1159, 1174, 1196, 1220, 1262, 1280, 1306, 1323, 1330, 1337, 1348, 1370, 1381, 1427, 1430, 1455, 1486, 1509, 1514, 1677, 1793, 1815, 2999, 3002, 3045, 3059, 3061, 3069, 3073, 3105, 3119, 3129, 3501, 3591, 3770
Zero-point energy: 557 kJ/mol
Entropy at 298.15 K (vibrations below 60 cm^-1 counted as 60): 445.0 J/(mol K)
Rotational constants (GHz): 1.494, 0.698, 0.644

25
NC[C@@H]1CC[C@H](CC(=O)O)C1=O
C -0.158 -0.146 1.367
C -0.364 -1.158 0.250
H -0.653 -1.630 -2.370
H -0.844 -0.469 2.160
N -0.111 0.452 -2.360
H 0.038 1.610 0.125
H 1.470 -1.144 2.352
H -2.145 1.398 -0.855
C -1.491 -0.676 -0.658
H 0.766 0.283 -1.881
O 2.174 0.313 -0.245
H 4.168 0.365 0.818
C -1.048 -0.640 -2.119
H 1.346 0.552 2.762
H -0.994 1.869 1.539
O 3.532 0.190 1.523
C -1.903 0.683 -0.073
H 0.098 0.516 -3.346
C 1.243 -0.158 1.941
H -2.292 -1.415 -0.583
H -1.929 -0.467 -2.737
H -2.779 0.563 0.567
O 0.263 -2.181 0.112
C 2.321 0.139 0.937
C -0.707 1.151 0.773